Acidities (calculated, isolated molecules, 298.15 K, ±0.02 eV):

O=C(OCF)C(O)CO:

| ion formed | atom | deprotonation enthalpy (eV) |
| --- | --- | --- |
| O=C(OCF)C([O-])CO | O | 15.372 |
| O=C(OCF)[C-](O)CO | C | 15.439 |
| O=C(OCF)C(O)C[O-] | O | 15.445 |

C=CCC(=O)COO:

| ion formed | atom | deprotonation enthalpy (eV) |
| --- | --- | --- |
| C=C[CH-]C(=O)COO | C | 14.714 |
| C=CCC(=O)CO[O-] | O | 15.478 |

CCC=NCC=O:

| ion formed | atom | deprotonation enthalpy (eV) |
| --- | --- | --- |
| CCC=N[CH-]C=O | C | 15.214 |

C=COC(=O)CF:

| ion formed | atom | deprotonation enthalpy (eV) |
| --- | --- | --- |
| C=COC(=O)[CH-]F | C | 15.615 |

C#CCCCSC:

| ion formed | atom | deprotonation enthalpy (eV) |
| --- | --- | --- |
| [C-]#CCCCSC | C | 16.283 |

Nc1ccc(CO)[nH]1:

| ion formed | atom | deprotonation enthalpy (eV) |
| --- | --- | --- |
| Nc1ccc(CO)[n-]1 | N | 15.199 |
| [NH-]c1ccc(CO)[nH]1 | N | 15.789 |
| Nc1ccc(C[O-])[nH]1 | O | 15.954 |

C#CCC(C)CCO:

| ion formed | atom | deprotonation enthalpy (eV) |
| --- | --- | --- |
| [C-]#CCC(C)CCO | C | 16.116 |
| C#CCC(C)CC[O-] | O | 16.129 |